Conformers, calculated (isolated molecules, atoms numbered as in the SMILES, hydrogens last, from a machine-learned potential, ±0.4 kJ/mol):

**CN(C)C[P@](C)[C@H]1c2ccccc2S[C@@H]1N**

conformer	shape	energy above the lowest (kJ/mol)
1	C1-N2-C4-P5 65°; N2-C4-P5-C6 164°; C4-P5-C7-C8 64°; S14-C15-N16-H34 58°	0.00
2	C1-N2-C4-P5 163°; N2-C4-P5-C6 -77°; C4-P5-C7-C8 68°; S14-C15-N16-H34 60°	4.92
3	C1-N2-C4-P5 162°; N2-C4-P5-C6 -78°; C4-P5-C7-C8 -74°; S14-C15-N16-H34 -60°	8.89
4	C1-N2-C4-P5 -101°; N2-C4-P5-C6 43°; C4-P5-C7-C8 -59°; S14-C15-N16-H34 65°	17.13

**CN(C)C[P@](C)[C@@H]1c2ccccc2S[C@@H]1N**

conformer	shape	energy above the lowest (kJ/mol)
1	C1-N2-C4-P5 -167°; N2-C4-P5-C6 -157°; C4-P5-C7-C8 -83°; S14-C15-N16-H34 55°	0.00
2	C1-N2-C4-P5 75°; N2-C4-P5-C6 -162°; C4-P5-C7-C8 54°; S14-C15-N16-H34 178°; hydrogen bond N16-H···N2 2.16 Å	1.90
3	C1-N2-C4-P5 71°; N2-C4-P5-C6 170°; C4-P5-C7-C8 165°; S14-C15-N16-H34 -60°	2.66
4	C1-N2-C4-P5 -121°; N2-C4-P5-C6 56°; C4-P5-C7-C8 -85°; S14-C15-N16-H34 -64°	4.44

**CN(C)C[P@](C)C[P@@](C)c1nnn(C(N)=O)n1**

conformer	shape	energy above the lowest (kJ/mol)
1	C1-N2-C4-P5 -163°; N2-C4-P5-C6 177°; C4-P5-C7-P8 -176°; P5-C7-P8-C9 79°; C7-P8-C10-N11 -148°	0.00
2	C1-N2-C4-P5 74°; N2-C4-P5-C6 176°; C4-P5-C7-P8 -178°; P5-C7-P8-C9 75°; C7-P8-C10-N11 -151°	2.51
3	C1-N2-C4-P5 -164°; N2-C4-P5-C6 174°; C4-P5-C7-P8 61°; P5-C7-P8-C9 94°; C7-P8-C10-N11 -66°	4.60
4	C1-N2-C4-P5 163°; N2-C4-P5-C6 -75°; C4-P5-C7-P8 172°; P5-C7-P8-C9 177°; C7-P8-C10-N11 -48°	4.63
5	C1-N2-C4-P5 -73°; N2-C4-P5-C6 -74°; C4-P5-C7-P8 -163°; P5-C7-P8-C9 -43°; C7-P8-C10-N11 -139°	5.13

**CN(C)C[P@](C)N1CCCC[C@H]1OC(=O)c1cnn[nH]1**

conformer	shape	energy above the lowest (kJ/mol)
1	C1-N2-C4-P5 44°; N2-C4-P5-C6 177°; C4-P5-N7-C8 -105°; C11-C12-O13-C14 -78°; C12-O13-C14-O15 9°; P5 on N7 equatorial; O13 on C12 axial; hydrogen bond N20-H···N2 1.94 Å	0.00
2	C1-N2-C4-P5 -167°; N2-C4-P5-C6 179°; C4-P5-N7-C8 61°; C11-C12-O13-C14 -83°; C12-O13-C14-O15 3°; P5 on N7 equatorial; O13 on C12 axial	15.98
3	C1-N2-C4-P5 -168°; N2-C4-P5-C6 168°; C4-P5-N7-C8 40°; C11-C12-O13-C14 -83°; C12-O13-C14-O15 3°	30.53
4	C1-N2-C4-P5 -76°; N2-C4-P5-C6 -73°; C4-P5-N7-C8 -133°; C11-C12-O13-C14 -98°; C12-O13-C14-O15 4°	33.10

**CN(C)CS(=O)(=O)c1nnn[nH]1**

conformer	shape	energy above the lowest (kJ/mol)
1	C1-N2-C4-S5 95°; N2-C4-S5-O6 170°; C4-S5-C8-N9 57°	0.00
2	C1-N2-C4-S5 71°; N2-C4-S5-O6 -32°; C4-S5-C8-N9 46°	4.00
3	C1-N2-C4-S5 70°; N2-C4-S5-O6 -151°; C4-S5-C8-N9 -52°	7.00
4	C1-N2-C4-S5 73°; N2-C4-S5-O6 79°; C4-S5-C8-N9 52°	8.05

**CN(C)CS(=O)(=O)c1nonc1N**

conformer	shape	energy above the lowest (kJ/mol)
1	C1-N2-C4-S5 -93°; N2-C4-S5-O6 -169°; C4-S5-C8-N9 -75°; N11-C12-N13-H22 -22°; hydrogen bond N13-H···O7 2.17 Å	0.00
2	C1-N2-C4-S5 66°; N2-C4-S5-O6 171°; C4-S5-C8-N9 -66°; N11-C12-N13-H22 -22°; hydrogen bond N13-H···O7 2.17 Å	1.78
3	C1-N2-C4-S5 -65°; N2-C4-S5-O6 -33°; C4-S5-C8-N9 -97°; N11-C12-N13-H22 -18°; hydrogen bond N13-H···O7 2.21 Å	3.90
4	C1-N2-C4-S5 -74°; N2-C4-S5-O6 53°; C4-S5-C8-N9 -43°; N11-C12-N13-H22 159°; hydrogen bond N13-H···O7 2.18 Å	5.36
5	C1-N2-C4-S5 -69°; N2-C4-S5-O6 65°; C4-S5-C8-N9 -80°; N11-C12-N13-H22 -158°; hydrogen bond N13-H···O7 2.17 Å	5.74